# Conformers, computed (isolated molecules, atoms numbered as in the SMILES, hydrogens last, from a machine-learned potential, ±0.004 eV)

## CCCS(=O)(=O)NCOC(C)=O

| conformer | shape | ΔE (eV) |
| --- | --- | --- |
| 1 | C1-C2-C3-S4 71°; C2-C3-S4-O5 59°; C3-S4-N7-C8 76°; S4-N7-C8-O9 -76°; N7-C8-O9-C10 -68° | 0.000 |
| 2 | C1-C2-C3-S4 177°; C2-C3-S4-O5 -176°; C3-S4-N7-C8 -95°; S4-N7-C8-O9 135°; N7-C8-O9-C10 -78° | 0.029 |
| 3 | C1-C2-C3-S4 180°; C2-C3-S4-O5 -65°; C3-S4-N7-C8 76°; S4-N7-C8-O9 -78°; N7-C8-O9-C10 -177° | 0.082 |
| 4 | C1-C2-C3-S4 178°; C2-C3-S4-O5 -48°; C3-S4-N7-C8 106°; S4-N7-C8-O9 79°; N7-C8-O9-C10 -168° | 0.112 |
| 5 | C1-C2-C3-S4 76°; C2-C3-S4-O5 -54°; C3-S4-N7-C8 -114°; S4-N7-C8-O9 -78°; N7-C8-O9-C10 170° | 0.143 |

## C[C@H]1[C@H](Cl)C[C@H]2CS[C@@H](C(=O)Nc3cccc4c3CCC4)C[C@]21Br

| conformer | shape | ΔE (eV) |
| --- | --- | --- |
| 1 | S8-C9-C10-O11 133°; C9-C10-N12-C13 -180°; C10-N12-C13-C14 8°; C5 on C6 axial; C10 on C9 equatorial; Br24 on C23 axial; C2 on C23 equatorial | 0.000 |
| 2 | S8-C9-C10-O11 130°; C9-C10-N12-C13 -178°; C10-N12-C13-C14 -1°; C5 on C6 axial; C10 on C9 equatorial; Br24 on C23 axial; C2 on C23 equatorial | 0.003 |
| 3 | S8-C9-C10-O11 126°; C9-C10-N12-C13 175°; C10-N12-C13-C14 -127°; C5 on C6 axial; C10 on C9 equatorial; Br24 on C23 axial; C2 on C23 equatorial | 0.037 |
| 4 | S8-C9-C10-O11 -151°; C9-C10-N12-C13 177°; C10-N12-C13-C14 -3°; C5 on C6 axial; C10 on C9 equatorial; Br24 on C23 axial; C2 on C23 equatorial | 0.060 |
| 5 | S8-C9-C10-O11 -154°; C9-C10-N12-C13 180°; C10-N12-C13-C14 -10°; C5 on C6 axial; C10 on C9 equatorial; Br24 on C23 axial; C2 on C23 equatorial | 0.064 |